## Conformers (computed, gas phase, atoms numbered as in the SMILES, hydrogens last, from a machine-learned potential, ±0.1 kcal/mol)

### C=C(C)[C@@H]1O[C@H]1c1ccc([N+](=O)[O-])cc1

| conformer | shape | relative energy (kcal/mol) |
| --- | --- | --- |
| 1 | C1-C2-C4-O5 -2°; O5-C6-C7-C8 -164°; C9-C10-N11-O12 0° | 0.00 |
| 2 | C1-C2-C4-O5 112°; O5-C6-C7-C8 -164°; C9-C10-N11-O12 0° | 1.62 |

### C=C(C)[C@@H]1O[C@@H]1c1ccccc1

| conformer | shape | relative energy (kcal/mol) |
| --- | --- | --- |
| 1 | C1-C2-C4-O5 -17°; O5-C6-C7-C8 -1° | 0.00 |
| 2 | C1-C2-C4-O5 -150°; O5-C6-C7-C8 26° | 1.18 |

### C=C(C)[C@@H]1O[C@H]1c1ccco1

| conformer | shape | relative energy (kcal/mol) |
| --- | --- | --- |
| 1 | C1-C2-C4-O5 -2°; O5-C6-C7-C8 8° | 0.00 |
| 2 | C1-C2-C4-O5 -4°; O5-C6-C7-C8 77° | 0.81 |
| 3 | C1-C2-C4-O5 112°; O5-C6-C7-C8 6° | 1.59 |
| 4 | C1-C2-C4-O5 147°; O5-C6-C7-C8 155° | 5.80 |